## Conformers (computed, gas phase, atoms numbered as in the SMILES, hydrogens last, machine-learned potential, ±0.4 kJ/mol)

### CC(=O)CCC(=O)/N=C\P(C)C

conformer: shape | energy above the lowest (kJ/mol)
1: C1-C2-C4-C5 -149°; C2-C4-C5-C6 66°; C4-C5-C6-O7 -4°; C5-C6-N8-C9 89°; N8-C9-P10-C11 45° | 0.00
2: C1-C2-C4-C5 147°; C2-C4-C5-C6 -67°; C4-C5-C6-O7 1°; C5-C6-N8-C9 -132°; N8-C9-P10-C11 36° | 0.26
3: C1-C2-C4-C5 -146°; C2-C4-C5-C6 68°; C4-C5-C6-O7 -6°; C5-C6-N8-C9 -106°; N8-C9-P10-C11 171° | 4.06
4: C1-C2-C4-C5 -177°; C2-C4-C5-C6 -178°; C4-C5-C6-O7 -4°; C5-C6-N8-C9 -103°; N8-C9-P10-C11 -87° | 7.04

### CS(=O)(=O)[C@H](O)C[C@@H](CO)O/N=C/c1nnn[nH]1

1: C1-S2-C5-O6 -77°; S2-C5-O6-H23 -56°; S2-C5-C7-C8 96°; C5-C7-C8-C9 180°; C7-C8-C9-O10 -62°; hydrogen bond N18-H···O4 2.02 Å | 0.00
2: C1-S2-C5-O6 -69°; S2-C5-O6-H23 -77°; S2-C5-C7-C8 61°; C5-C7-C8-C9 -68°; C7-C8-C9-O10 -166°; hydrogen bond O6-H···N12 1.85 Å; hydrogen bond N18-H···O3 1.91 Å | 1.85
3: C1-S2-C5-O6 71°; S2-C5-O6-H23 49°; S2-C5-C7-C8 -63°; C5-C7-C8-C9 -51°; C7-C8-C9-O10 57°; hydrogen bond O6-H···O3 2.22 Å; hydrogen bond O10-H···O4 2.00 Å | 7.09
4: C1-S2-C5-O6 -58°; S2-C5-O6-H23 -79°; S2-C5-C7-C8 62°; C5-C7-C8-C9 77°; C7-C8-C9-O10 -75°; hydrogen bond O6-H···O10 1.76 Å | 9.87
5: C1-S2-C5-O6 61°; S2-C5-O6-H23 60°; S2-C5-C7-C8 -115°; C5-C7-C8-C9 73°; C7-C8-C9-O10 -69°; hydrogen bond O10-H···O3 1.95 Å | 10.02

### CS(=O)(=O)[C@H](O)C[C@@H](CO)O/N=C\c1nnn[nH]1

1: C1-S2-C5-O6 -60°; S2-C5-O6-H23 -75°; S2-C5-C7-C8 54°; C5-C7-C8-C9 66°; C7-C8-C9-O10 -65°; hydrogen bond O6-H···O10 1.73 Å; hydrogen bond O10-H···O3 1.98 Å | 0.00
2: C1-S2-C5-O6 -62°; S2-C5-O6-H23 -64°; S2-C5-C7-C8 -124°; C5-C7-C8-C9 -65°; C7-C8-C9-O10 -65°; hydrogen bond N18-H···O4 1.87 Å | 8.56
3: C1-S2-C5-O6 -41°; S2-C5-O6-H23 -78°; S2-C5-C7-C8 -63°; C5-C7-C8-C9 -41°; C7-C8-C9-O10 -51°; hydrogen bond N18-H···O3 1.90 Å | 9.47
4: C1-S2-C5-O6 65°; S2-C5-O6-H23 52°; S2-C5-C7-C8 179°; C5-C7-C8-C9 54°; C7-C8-C9-O10 40°; hydrogen bond O10-H···N12 2.19 Å | 15.21
5: C1-S2-C5-O6 -66°; S2-C5-O6-H23 -52°; S2-C5-C7-C8 172°; C5-C7-C8-C9 57°; C7-C8-C9-O10 56° | 17.31

### CP(C)C(C)(C)[C@H]1CCCC[C@H]1C(=O)Cc1nc(NN)no1

1: C1-P2-C4-C5 -65°; P2-C4-C7-C8 171°; C11-C12-C13-O14 92°; C12-C13-C15-C16 -57°; C13-C15-C16-N17 -68° | 0.00
2: C1-P2-C4-C5 31°; P2-C4-C7-C8 -160°; C11-C12-C13-O14 -176°; C12-C13-C15-C16 172°; C13-C15-C16-N17 -82°; C4 on C7 axial; C13 on C12 equatorial | 4.00
3: C1-P2-C4-C5 -63°; P2-C4-C7-C8 170°; C11-C12-C13-O14 80°; C12-C13-C15-C16 -178°; C13-C15-C16-N17 91° | 4.10
4: C1-P2-C4-C5 40°; P2-C4-C7-C8 169°; C11-C12-C13-O14 88°; C12-C13-C15-C16 174°; C13-C15-C16-N17 -88° | 10.26
5: C1-P2-C4-C5 -44°; P2-C4-C7-C8 -67°; C11-C12-C13-O14 -157°; C12-C13-C15-C16 172°; C13-C15-C16-N17 93°; C4 on C7 axial; C13 on C12 equatorial | 18.97

### CP(C)C(C)(C)[C@H]1CCCC[C@@H]1C(=O)Cc1nc(NN)no1

1: C1-P2-C4-C5 62°; P2-C4-C7-C8 71°; C11-C12-C13-O14 -77°; C12-C13-C15-C16 -178°; C13-C15-C16-N17 97°; C4 on C7 equatorial; C13 on C12 equatorial | 0.00
2: C1-P2-C4-C5 62°; P2-C4-C7-C8 71°; C11-C12-C13-O14 -81°; C12-C13-C15-C16 9°; C13-C15-C16-N17 -92°; C4 on C7 equatorial; C13 on C12 equatorial | 4.85
3: C1-P2-C4-C5 40°; P2-C4-C7-C8 -172°; C11-C12-C13-O14 -80°; C12-C13-C15-C16 -179°; C13-C15-C16-N17 -89° | 5.91
4: C1-P2-C4-C5 44°; P2-C4-C7-C8 -96°; C11-C12-C13-O14 -76°; C12-C13-C15-C16 -28°; C13-C15-C16-N17 -84°; C4 on C7 equatorial; C13 on C12 equatorial | 8.22
5: C1-P2-C4-C5 -155°; P2-C4-C7-C8 68°; C11-C12-C13-O14 4°; C12-C13-C15-C16 -45°; C13-C15-C16-N17 -41°; C4 on C7 axial; C13 on C12 axial | 9.78

### C=CCN(C)C(=O)COC

1: C1-C2-C3-N4 -8°; C2-C3-N4-C5 -83°; C3-N4-C6-O7 -170°; N4-C6-C8-O9 61°; C6-C8-O9-C10 65° | 0.00
2: C1-C2-C3-N4 117°; C2-C3-N4-C5 -75°; C3-N4-C6-O7 171°; N4-C6-C8-O9 -52°; C6-C8-O9-C10 -66° | 1.31
3: C1-C2-C3-N4 -116°; C2-C3-N4-C5 82°; C3-N4-C6-O7 -2°; N4-C6-C8-O9 -63°; C6-C8-O9-C10 -63° | 2.69
4: C1-C2-C3-N4 -118°; C2-C3-N4-C5 72°; C3-N4-C6-O7 169°; N4-C6-C8-O9 -58°; C6-C8-O9-C10 -64° | 3.84
5: C1-C2-C3-N4 -119°; C2-C3-N4-C5 75°; C3-N4-C6-O7 -173°; N4-C6-C8-O9 54°; C6-C8-O9-C10 179° | 4.85